**Computed bonds broken and formed (isolated molecules, 298.15 K, bond dissociation enthalpies in kcal/mol, ±0.6 kcal/mol)**

CC(C)CC(=O)C=CCC=O + OO (hydrogen peroxide) → O=CCC=CO + CC(C)CC(=O)O
Broken: C-C in CC(C)CC(=O)C=CCC=O 96.2, O-O in OO (hydrogen peroxide) 50.1
Formed: C-O in O=CCC=CO 111.7, C-O in CC(C)CC(=O)O 109.4
ΔH = 146.3 - 221.1 = -74.8 kcal/mol

CC(C)CC(=O)C=CCCc1ccccc1 + Cl (hydrogen chloride) → ClCc1ccccc1 (chloromethylbenzene) + CC=CC(=O)CC(C)C
Broken: C-C in CC(C)CC(=O)C=CCCc1ccccc1 61.4, Cl-H in Cl (hydrogen chloride) 103.0
Formed: C-Cl in ClCc1ccccc1 (chloromethylbenzene) 71.6, C-H in CC=CC(=O)CC(C)C 84.8
ΔH = 164.4 - 156.4 = 8.0 kcal/mol

CC(C)CC(=O)C=CCN + N (ammonia) → CC(C)N + CC(=O)C=CCN
Broken: C-C in CC(C)CC(=O)C=CCN 82.2, N-H in N (ammonia) 107.2
Formed: C-N in CC(C)N 85.9, C-H in CC(=O)C=CCN 96.3
ΔH = 189.4 - 182.2 = 7.2 kcal/mol

CC(C)CC(=O)C=CCO + OO (hydrogen peroxide) → OCO + CC(C)CC(=O)C=CO
Broken: C-C in CC(C)CC(=O)C=CCO 97.6, O-O in OO (hydrogen peroxide) 50.1
Formed: C-O in OCO 98.7, C-O in CC(C)CC(=O)C=CO 119.3
ΔH = 147.7 - 218.0 = -70.3 kcal/mol